**Reaction energies (calculated, isolated molecules, 298.15 K, ±0.5 to 1.1 kcal/mol)**

| reaction | type | reaction enthalpy (kcal/mol) | ΔG (kcal/mol) | log10 K |
| --- | --- | --- | --- | --- |
| COC(=O)c1ncccc1C#N + C (methane) -> COC=O (methyl formate) + Cc1ncccc1C#N | exchange of groups with methane | 0.3 | -2.5 | 1.9 |
| C=CCC(C)CF + Cl (hydrogen chloride) -> CC(Cl)CC(C)CF | addition of hydrogen chloride to the C=C bond | -18.0 | -6.9 | 5.0 |
| CC(=O)Nc1ccc2cccc(OC(C)=O)c2c1 + O[N+](=O)[O-] (nitric acid) -> CC(=O)Nc1ccc2c([N+](=O)[O-])ccc(OC(C)=O)c2c1 + O (water) | nitration of the aromatic ring with nitric acid | -27.2 | -25.7 | 18.8 |
| COCc1ccc[nH]1 + ClCl (chlorine) -> COC(Cl)c1ccc[nH]1 + Cl (hydrogen chloride) | chlorination of a saturated carbon | -32.9 | -32.3 | 23.6 |